Reaction enthalpies from bond strengths (calculated, gas phase, 298.15 K, bond dissociation enthalpies in kcal/mol, from a machine-learned potential, ±0.5 kcal/mol)

CSN1CCN(SC)CC1 + Br -> CSN1CCN(Br)CC1 + CS
Broken: N-S in CSN1CCN(SC)CC1 62.6, Br-H in Br 87.2
Formed: N-Br in CSN1CCN(Br)CC1 48.9, S-H in CS 86.1
ΔH = 149.8 - 135.0 = 14.8 kcal/mol